# Computed reaction enthalpies from bond strengths (gas phase, 298.15 K, bond dissociation enthalpies in kJ/mol, machine-learned potential, ±2 kJ/mol)

O=C1CCC([N+](=O)[O-])CC1F + ammonia, N → NC1CC([N+](=O)[O-])CCC1=O + hydrogen fluoride, F
Broken: C-F in O=C1CCC([N+](=O)[O-])CC1F 428.2, N-H in ammonia, N 448.6
Formed: C-N in NC1CC([N+](=O)[O-])CCC1=O 331.4, F-H in hydrogen fluoride, F 570.3
ΔH = 876.8 - 901.7 = -24.9 kJ/mol